Heats of reaction (calculated, isolated molecules, 298.15 K, from a machine-learned potential, ±0.03 eV):

| reaction | ΔH (eV) | Gibbs energy of reaction (eV) |
| --- | --- | --- |
| Oc1cnc(Cl)cn1 + Cl -> Oc1cnccn1 + ClCl | 1.250 | 1.230 |
| O=[N+]([O-])c1cncc(O)n1 + O -> Oc1cnccn1 + O[N+](=O)[O-] | 1.131 | 1.078 |
| O=[N+]([O-])c1nc(S)cnc1Br + O -> Sc1cnc(Br)cn1 + O[N+](=O)[O-] | 0.916 | 0.869 |
| Sc1cnc(Cl)cn1 + Br -> Sc1cnc(Br)cn1 + Cl | -0.030 | -0.030 |
| O=[N+]([O-])c1nccnc1S + O -> Sc1cnccn1 + O[N+](=O)[O-] | 1.023 | 0.960 |
| Sc1cncc(Cl)n1 + Cl -> Sc1cnccn1 + ClCl | 1.287 | 1.267 |
| ClC1CC1c1cnccn1 + Cl -> c1cnc(C2CC2)cn1 + ClCl | 1.212 | 1.194 |
| O=[N+]([O-])c1cncc(C2CC2)n1 + O -> c1cnc(C2CC2)cn1 + O[N+](=O)[O-] | 1.188 | 1.133 |